**Deprotonation enthalpy by substituent, computed (gas phase, 298.15 K, from a machine-learned potential, ±0.4 kcal/mol)**

substituent	molecule	product	deprotonation enthalpy (kcal/mol)
chloro	NC(CCl)CCO	[NH-]C(CCl)CCO	372.5
H	CC(N)CCO	CC([NH-])CCO	378.9
ethynyl	C#CCC(N)CCO	C#CCC([NH-])CCO	373.2
nitro	NC(CCO)C[N+](=O)[O-]	[NH-]C(CCO)C[N+](=O)[O-]	363.4
methoxy	COCC(N)CCO	COCC([NH-])CCO	378.5
hydroxy	NC(CO)CCO	[NH-]C(CO)CCO	368.0
cyclopropyl	NC(CCO)CC1CC1	[NH-]C(CCO)CC1CC1	379.7